# Geometry, calculated (isolated molecules, Å, at the energy minimum)

28
C9H15ClO2S
O 0.2878 -0.7839 2.0680
Cl 0.1117 -3.5980 -2.1325
H 1.1641 1.9863 -0.7553
H 1.4003 -2.4742 0.3126
C -0.9861 -0.0421 0.1636
H 1.1772 -1.5441 -1.9287
C 1.6503 0.1545 0.2837
S 0.7479 2.5321 1.5032
H 2.3755 -0.1495 1.0405
C 0.4483 -2.0097 0.0549
H 2.0321 -0.2147 -0.6691
H -1.8402 -1.6764 -1.6278
H -1.7026 -0.8490 0.3718
H -1.7346 0.9133 1.8916
C 1.6251 1.6700 0.1797
H -0.7882 2.8393 -0.2854
H -1.4732 3.2636 1.2782
H -0.3482 -2.6184 0.4854
H -2.5997 1.2834 0.4121
C 0.2855 -1.9494 -1.4582
H 2.6467 2.0481 0.1860
C 0.3614 -0.6039 0.6596
C -0.9261 -1.1297 -1.8839
O -0.9240 0.1365 -1.2467
H -0.9091 -0.9535 -2.9564
C -0.8920 2.5096 0.7482
C -1.6000 1.1727 0.8405
H 0.4101 0.0871 2.4645
SMILES: O[C@]12CCSCC[C@H]1OC[C@H](Cl)C2

28
C9H15ClO2S
H 1.6974 1.6803 -1.3126
H 1.2846 0.0219 0.7871
O -1.4296 -0.0164 -1.1921
Cl -0.4913 -2.8138 -2.3587
H -0.2855 -2.0313 1.2264
S -0.0096 2.5426 1.9135
H -0.0306 1.8952 -1.1679
H 0.3719 -3.6540 -0.3658
C -0.6683 -1.8556 0.2167
C 0.8643 1.6261 -0.6110
C 1.5769 -1.9387 -0.8383
O 1.4214 -0.5842 -1.1825
H 2.0910 -2.0268 0.1289
H -1.7120 2.2527 0.2190
C 0.2376 -2.6349 -0.7211
H -1.0276 -0.4758 -1.9368
H 1.0961 3.6364 0.0857
H 2.1917 -2.3952 -1.6096
C -0.6901 -0.3372 -0.0223
H -1.0604 -0.0771 2.0784
H 2.1174 2.4749 0.9261
H -2.4850 -0.0838 1.0390
H -1.6883 -2.2364 0.1765
H -2.2957 2.1251 1.8643
C -1.4623 0.2906 1.1332
C 0.7585 0.1736 -0.1661
C 1.1263 2.6297 0.4994
C -1.4987 1.8120 1.1907
SMILES: O[C@]12CCSCC[C@@H]1OC[C@H](Cl)C2

42
C12H22N6O2
C -0.8156 0.3214 2.2592
H 2.8291 -2.5825 -0.6760
C -1.0013 1.8194 2.4575
H 0.9973 2.5663 0.4835
H -2.8829 3.1287 0.0678
N -2.3014 2.0798 3.0852
H 1.7829 -0.7522 -3.4974
H 1.9834 -1.8025 0.4996
H -0.2030 2.2015 3.0974
H -2.5527 1.4056 0.0404
H -2.2708 3.0009 3.5019
H -4.0106 2.8903 2.1518
H 0.4116 -1.0964 1.2559
N 1.2883 -3.8272 -1.9584
H 1.1232 0.9223 -1.9133
H -0.1471 2.6039 -0.8417
H -3.8289 1.1576 1.9607
C 1.3862 0.4065 -0.9854
H -1.7253 -0.0912 1.8138
H -0.9510 3.6256 1.3279
O 0.3692 -1.6552 -1.5459
C -1.0528 2.5571 1.1143
O 2.5886 0.9957 -0.5257
H 1.3019 0.3235 1.8194
H 2.8089 -2.0817 -2.9277
C -3.2826 2.1000 1.9781
H 3.0986 0.2772 -0.1299
C 2.4441 -1.0835 -2.6991
C 0.2781 -2.9259 -1.9034
N 2.4907 -1.6827 -0.3646
C 0.0461 2.1567 0.1377
C 1.6968 -1.0573 -1.3773
C -2.4961 2.3009 0.6600
H -0.7065 -0.1534 3.2345
N -0.8996 -3.4471 -2.2298
H 3.2878 -0.4007 -2.6343
H -0.6724 0.2268 -0.4932
C 0.3683 -0.0102 1.3555
N 0.7360 -4.9594 -2.3355
N -0.5388 -4.6986 -2.4801
C 0.2187 0.6430 -0.0172
H -1.1966 -5.4029 -2.7661
SMILES: C[C@](N)(Oc1nn[nH]n1)[C@H](O)[C@H]1CC[C@@H]2NCC[C@@H]2C1

42
C12H22N6O2
H 1.5296 1.6443 -4.2637
C -0.7423 -0.4983 4.1554
O 1.4305 -0.5122 1.6661
C -1.0964 0.3430 -0.9841
H 1.3224 -1.9528 -2.9028
C -0.5520 0.8084 2.0864
H -1.6142 1.1677 -0.5013
C 0.2207 0.0310 -0.2758
H -1.7774 0.9363 -2.9557
N -1.8972 -2.2288 4.6166
H 1.4253 -0.4683 2.6256
H -1.3296 -2.2065 6.5643
H 1.8597 -1.3613 -0.5028
H 0.8790 0.9016 -0.3625
H -0.3468 2.8658 2.6312
H -0.9273 -1.2835 -3.3314
C 0.1025 -0.2857 1.2171
H -0.4970 -1.1963 1.3382
H 2.1961 0.8507 -2.1900
H 0.2695 -2.0437 -0.7818
C 0.0631 2.1754 1.8958
H 3.1071 -0.4215 -2.9805
N -1.2614 -1.7660 5.6632
N -1.5765 -1.4268 3.6253
N 0.2799 -0.0349 -4.5130
C 2.1213 0.0352 -2.9094
H -0.1659 2.5408 0.8981
O -0.1553 0.4999 3.5148
H 1.1410 2.1237 2.0236
C 1.6135 0.5582 -4.2748
C 1.0591 -0.9829 -2.4699
H -1.7609 -0.5251 -0.9030
H 2.2790 0.2955 -5.0949
H -2.3856 1.5747 2.4571
H -0.1985 1.5487 -2.5161
N -1.9498 0.8480 1.9087
C -0.1946 -0.4841 -3.1995
N -0.5220 -0.6852 5.4534
H 0.3946 -0.8501 -5.1011
H -2.3895 -0.0430 2.0903
C 0.8940 -1.1620 -0.9647
C -0.8479 0.6701 -2.4522
SMILES: C[C@](N)(Oc1nn[nH]n1)[C@H](O)[C@@H]1CC[C@H]2NCC[C@H]2C1